Calculated bond lengths and angles (gas phase, atoms numbered as in the SMILES, hydrogens last)

N#C[C@@](O)(CC(N)=O)OC(F)(F)F:

bond: length (Å)
N1#C2: 1.155
C2-C3: 1.482
C3-O4: 1.366
C3-C5: 1.531
C5-C6: 1.516
C6-N7: 1.345
C6=O8: 1.223
C3-O9: 1.443
O9-C10: 1.356
C10-F11: 1.324
C10-F12: 1.332
C10-F13: 1.322
O4-H14: 0.978
C5-H15: 1.087
C5-H16: 1.089
N7-H17: 1.004
N7-H18: 1.001

angle: value (degrees)
N1-C2-C3: 175.8
C2-C3-O4: 108.2
C2-C3-C5: 108.9
C2-C3-O9: 110.9
O4-C3-C5: 113.3
O4-C3-O9: 112.4
C5-C3-O9: 103.0
C3-C5-C6: 110.0
C5-C6-N7: 116.2
C5-C6-O8: 121.2
N7-C6-O8: 122.6
C3-O9-C10: 119.9
O9-C10-F11: 113.2
O9-C10-F12: 111.3

N#C[C@@](O)(CC(N)=O)c1ccc([N+](=O)[O-])cc1:

bond: length (Å)
N1#C2: 1.157
C2-C3: 1.489
C3-O4: 1.398
C3-C5: 1.544
C5-C6: 1.516
C6-N7: 1.346
C6=O8: 1.224
C3-C9: 1.520
C9:C10: 1.394
C10:C11: 1.387
C11:C12: 1.386
C12-N13: 1.469
N13=O14: 1.222
N13-O15: 1.222
C12:C16: 1.385
C16:C17: 1.389
C17:C9: 1.392
O4-H18: 0.975
C5-H19: 1.091
C5-H20: 1.089
N7-H21: 1.001
N7-H22: 1.005
C10-H23: 1.082
C11-H24: 1.078
C16-H25: 1.078
C17-H26: 1.079

angle: value (degrees)
N1-C2-C3: 176.9
C2-C3-O4: 110.6
C2-C3-C5: 107.7
C2-C3-C9: 109.6
O4-C3-C5: 111.0
O4-C3-C9: 109.0
C5-C3-C9: 108.9
C3-C5-C6: 111.4
C5-C6-N7: 116.3
C5-C6-O8: 121.4
N7-C6-O8: 122.3
C3-C9-C10: 120.6
C3-C9-C17: 119.2
C10-C9-C17: 120.1

N#C[C@@](O)(CC1CC1)c1ccc(Cl)cc1:

bond: length (Å)
N1#C2: 1.156
C2-C3: 1.483
C3-O4: 1.418
C3-C5: 1.535
C5-C6: 1.503
C6-C7: 1.502
C7-C8: 1.503
C3-C9: 1.520
C9:C10: 1.395
C10:C11: 1.388
C11:C12: 1.390
C12-Cl13: 1.729
C12:C14: 1.387
C14:C15: 1.391
C8-C6: 1.503
C15:C9: 1.391
O4-H16: 0.962
C5-H17: 1.092
C5-H18: 1.091
C6-H19: 1.082
C7-H20: 1.079
C7-H21: 1.080
C8-H22: 1.079
C8-H23: 1.081
C10-H24: 1.081
C11-H25: 1.080
C14-H26: 1.080
C15-H27: 1.081

angle: value (degrees)
N1-C2-C3: 179.7
C2-C3-O4: 109.2
C2-C3-C5: 108.8
C2-C3-C9: 110.3
O4-C3-C5: 105.3
O4-C3-C9: 111.5
C5-C3-C9: 111.5
C3-C5-C6: 114.0
C5-C6-C7: 118.8
C5-C6-C8: 119.9
C7-C6-C8: 60.0
C6-C7-C8: 60.0
C7-C8-C6: 60.0
C3-C9-C10: 118.1

N#C[C@@](O)(CC1CC1)c1ccc([N+](=O)[O-])cc1:

bond: length (Å)
N1#C2: 1.156
C2-C3: 1.486
C3-O4: 1.409
C3-C5: 1.541
C5-C6: 1.505
C6-C7: 1.514
C7-C8: 1.502
C3-C9: 1.518
C9:C10: 1.394
C10:C11: 1.387
C11:C12: 1.386
C12-N13: 1.469
N13=O14: 1.222
N13-O15: 1.222
C12:C16: 1.385
C16:C17: 1.389
C8-C6: 1.498
C17:C9: 1.392
O4-H18: 0.963
C5-H19: 1.091
C5-H20: 1.092
C6-H21: 1.083
C7-H22: 1.081
C7-H23: 1.079
C8-H24: 1.078
C8-H25: 1.080
C10-H26: 1.082
C11-H27: 1.078
C16-H28: 1.078
C17-H29: 1.078

angle: value (degrees)
N1-C2-C3: 177.4
C2-C3-O4: 109.4
C2-C3-C5: 108.4
C2-C3-C9: 109.7
O4-C3-C5: 111.0
O4-C3-C9: 108.5
C5-C3-C9: 109.9
C3-C5-C6: 112.8
C5-C6-C7: 119.8
C5-C6-C8: 119.0
C7-C6-C8: 59.8
C6-C7-C8: 59.6
C7-C8-C6: 60.6
C3-C9-C10: 120.1

N#C[C@@](O)(CC1CC1)c1ccccc1:

bond: length (Å)
N1#C2: 1.157
C2-C3: 1.483
C3-O4: 1.418
C3-C5: 1.535
C5-C6: 1.503
C6-C7: 1.503
C7-C8: 1.503
C3-C9: 1.521
C9:C10: 1.395
C10:C11: 1.389
C11:C12: 1.392
C12:C13: 1.389
C13:C14: 1.391
C8-C6: 1.503
C14:C9: 1.391
O4-H15: 0.962
C5-H16: 1.092
C5-H17: 1.091
C6-H18: 1.082
C7-H19: 1.080
C7-H20: 1.079
C8-H21: 1.081
C8-H22: 1.079
C10-H23: 1.081
C11-H24: 1.081
C12-H25: 1.081
C13-H26: 1.081
C14-H27: 1.082

angle: value (degrees)
N1-C2-C3: 179.6
C2-C3-O4: 109.1
C2-C3-C5: 108.8
C2-C3-C9: 110.4
O4-C3-C5: 105.2
O4-C3-C9: 111.6
C5-C3-C9: 111.6
C3-C5-C6: 114.2
C5-C6-C7: 118.6
C5-C6-C8: 119.8
C7-C6-C8: 60.0
C6-C7-C8: 60.0
C7-C8-C6: 60.0
C3-C9-C10: 118.1

N#C[C@@](O)(CC1CCC1)B(O)O:

bond: length (Å)
N1#C2: 1.157
C2-C3: 1.475
C3-O4: 1.430
C3-C5: 1.537
C5-C6: 1.515
C6-C7: 1.552
C7-C8: 1.543
C8-C9: 1.544
C3-B10: 1.604
B10-O11: 1.352
B10-O12: 1.350
C9-C6: 1.544
O4-H13: 0.960
C5-H14: 1.092
C5-H15: 1.094
C6-H16: 1.092
C7-H17: 1.091
C7-H18: 1.091
C8-H19: 1.087
C8-H20: 1.088
C9-H21: 1.087
C9-H22: 1.091
O11-H23: 0.960
O12-H24: 0.963

angle: value (degrees)
N1-C2-C3: 179.0
C2-C3-O4: 109.5
C2-C3-C5: 109.5
C2-C3-B10: 109.9
O4-C3-C5: 112.0
O4-C3-B10: 105.3
C5-C3-B10: 110.6
C3-C5-C6: 114.4
C5-C6-C7: 120.2
C5-C6-C9: 117.9
C7-C6-C9: 87.7
C6-C7-C8: 88.2
C7-C8-C9: 88.1
C8-C9-C6: 88.4